Conformers (computed, gas phase, atoms numbered as in the SMILES, hydrogens last, machine-learned potential, ±0.1 kcal/mol)

C[Si](C)(C)[C@@H](O)/C=C\C(=O)O

conformer: shape | relative energy (kcal/mol)
- 1: C1-Si2-C5-O6 61°; Si2-C5-O6-H22 -169°; Si2-C5-C7-C8 93°; C7-C8-C9-O10 -5°; C8-C9-O11-H25 180° | 0.00
- 2: C1-Si2-C5-O6 -172°; Si2-C5-O6-H22 49°; Si2-C5-C7-C8 86°; C7-C8-C9-O10 -4°; C8-C9-O11-H25 -180° | 1.55
- 3: C1-Si2-C5-O6 107°; Si2-C5-O6-H22 67°; Si2-C5-C7-C8 -91°; C7-C8-C9-O10 9°; C8-C9-O11-H25 -178°; hydrogen bond O6-H···O10 1.84 Å | 1.62
- 4: C1-Si2-C5-O6 -178°; Si2-C5-O6-H22 -170°; Si2-C5-C7-C8 94°; C7-C8-C9-O10 179°; C8-C9-O11-H25 179° | 2.04
- 5: C1-Si2-C5-O6 61°; Si2-C5-O6-H22 -165°; Si2-C5-C7-C8 177°; C7-C8-C9-O10 12°; C8-C9-O11-H25 180°; hydrogen bond O6-H···O10 1.92 Å | 2.24

CCCNC(=O)CCC(=O)O

- 1: C1-C2-C3-N4 65°; C2-C3-N4-C5 82°; C3-N4-C5-O6 6°; N4-C5-C7-C8 96°; C5-C7-C8-C9 -77°; hydrogen bond N4-H···O10 2.29 Å | 0.00
- 2: C1-C2-C3-N4 -179°; C2-C3-N4-C5 84°; C3-N4-C5-O6 -3°; N4-C5-C7-C8 -143°; C5-C7-C8-C9 68° | 0.76
- 3: C1-C2-C3-N4 62°; C2-C3-N4-C5 80°; C3-N4-C5-O6 3°; N4-C5-C7-C8 -152°; C5-C7-C8-C9 -84°; hydrogen bond O11-H···O6 1.70 Å | 0.91
- 4: C1-C2-C3-N4 -64°; C2-C3-N4-C5 104°; C3-N4-C5-O6 -1°; N4-C5-C7-C8 151°; C5-C7-C8-C9 84°; hydrogen bond O11-H···O6 1.70 Å | 0.92
- 5: C1-C2-C3-N4 63°; C2-C3-N4-C5 86°; C3-N4-C5-O6 0°; N4-C5-C7-C8 150°; C5-C7-C8-C9 84°; hydrogen bond O11-H···O6 1.70 Å | 0.94

NC(=O)[C@@H]1CCC(=O)O1

- 1: H10-N1-C2-O3 -174°; N1-C2-C4-C5 124° | 0.00
- 2: H10-N1-C2-O3 -4°; N1-C2-C4-C5 113° | 0.30
- 3: H10-N1-C2-O3 168°; N1-C2-C4-C5 -112° | 3.91

CP(C)[C@@H](CO)CC(F)F

- 1: C1-P2-C4-C5 174°; P2-C4-C5-O6 -161°; C4-C5-O6-H20 -89°; P2-C4-C7-C8 -179°; C4-C7-C8-F9 78° | 0.00
- 2: C1-P2-C4-C5 -39°; P2-C4-C5-O6 -173°; C4-C5-O6-H20 64°; P2-C4-C7-C8 70°; C4-C7-C8-F9 63° | 0.22
- 3: C1-P2-C4-C5 -81°; P2-C4-C5-O6 178°; C4-C5-O6-H20 48°; P2-C4-C7-C8 124°; C4-C7-C8-F9 -63° | 0.67
- 4: C1-P2-C4-C5 173°; P2-C4-C5-O6 -174°; C4-C5-O6-H20 -165°; P2-C4-C7-C8 -52°; C4-C7-C8-F9 175° | 0.67
- 5: C1-P2-C4-C5 -178°; P2-C4-C5-O6 -67°; C4-C5-O6-H20 175°; P2-C4-C7-C8 -56°; C4-C7-C8-F9 174° | 0.85

COC(=O)CC(=S)OCB(O)O

- 1: C1-O2-C3-O4 0°; O2-C3-C5-C6 173°; C3-C5-C6-S7 -101°; C5-C6-O8-C9 -171°; C6-O8-C9-B10 73°; hydrogen bond O12-H···O4 1.90 Å | 0.00
- 2: C1-O2-C3-O4 0°; O2-C3-C5-C6 176°; C3-C5-C6-S7 -105°; C5-C6-O8-C9 -172°; C6-O8-C9-B10 72°; hydrogen bond O11-H···O4 1.92 Å | 3.10
- 3: C1-O2-C3-O4 2°; O2-C3-C5-C6 38°; C3-C5-C6-S7 81°; C5-C6-O8-C9 178°; C6-O8-C9-B10 63° | 6.95

OCC[C@@H]1C[C@@H](Br)[C@@H]2NCNC[C@H]2SCO1

- 1: H17-O1-C2-C3 -46°; O1-C2-C3-C4 73°; C2-C3-C4-C5 63°; C6 on C8 equatorial; S14 on C13 equatorial; hydrogen bond O1-H···O16 2.00 Å | 0.00
- 2: H17-O1-C2-C3 -64°; O1-C2-C3-C4 -177°; C2-C3-C4-C5 -173°; C6 on C8 equatorial; S14 on C13 equatorial | 1.11
- 3: H17-O1-C2-C3 -64°; O1-C2-C3-C4 -56°; C2-C3-C4-C5 -63°; C6 on C8 equatorial; S14 on C13 equatorial | 1.46
- 4: H17-O1-C2-C3 179°; O1-C2-C3-C4 68°; C2-C3-C4-C5 -78°; C6 on C8 equatorial; S14 on C13 equatorial | 1.78
- 5: H17-O1-C2-C3 -179°; O1-C2-C3-C4 -175°; C2-C3-C4-C5 -65°; C6 on C8 equatorial; S14 on C13 equatorial | 1.83